Reaction thermochemistry (computed, isolated molecules, 298.15 K, ±0.03 eV)

reaction                                                                                       type                                             heat of reaction (eV)  ΔG (eV)
NCC1CCCC1c1ccccc1 + chlorine (ClCl) ⇌ NCC1CCCC1c1ccccc1Cl + hydrogen chloride (Cl)             chlorination of the aromatic ring                -1.276                 -1.239
NCC1CCCC1c1ccccc1 + chlorine (ClCl) ⇌ NCC1CCCC1c1cccc(Cl)c1 + hydrogen chloride (Cl)           chlorination of the aromatic ring                -1.293                 -1.230
NCC1CCCC1c1ccccc1 + methane (C) ⇌ CC1CCCC1c1ccccc1 + methylamine (CN)                          exchange of groups with methane                  0.191                  0.105
NCC1CCCC1c1ccccc1 + nitric acid (O[N+](=O)[O-]) ⇌ NCC1CCCC1c1cccc([N+](=O)[O-])c1 + water (O)  nitration of the aromatic ring with nitric acid  -1.373                 -1.270